Computed enthalpies of homolysis (isolated molecules, 298.15 K, ±2 kJ/mol)

ONc1cccc(O)c1COc1cncnc1:

bond,radicals formed,enthalpy of homolysis (kJ/mol)
N-O,hydroxyl radical ([OH]) + [NH]c1cccc(O)c1COc1cncnc1,202.2
C-N,[NH]O + Oc1ccc[c]c1COc1cncnc1,355.7
C-O,ONc1ccc[c]c1COc1cncnc1 + hydroxyl radical ([OH]),470.1
C-C,ONc1[c]c(O)ccc1 + [CH2]Oc1cncnc1,441.1
C-O,[CH2]c1c(O)cccc1NO + [O]c1cncnc1,243.5
C-O,[O]Cc1c(O)cccc1NO + [c]1cncnc1,430.8
O-H,[O]Nc1cccc(O)c1COc1cncnc1 + hydrogen atom ([H]),305.7
N-H,O[N]c1cccc(O)c1COc1cncnc1 + hydrogen atom ([H]),311.0
C-H,ONc1[c]ccc(O)c1COc1cncnc1 + hydrogen atom ([H]),481.9
C-H,ONc1c[c]cc(O)c1COc1cncnc1 + hydrogen atom ([H]),472.0
C-H,ONc1cc[c]c(O)c1COc1cncnc1 + hydrogen atom ([H]),478.2
O-H,[O]c1cccc(NO)c1COc1cncnc1 + hydrogen atom ([H]),362.1
C-H,ONc1cccc(O)c1[CH]Oc1cncnc1 + hydrogen atom ([H]),369.7
C-H,ONc1cccc(O)c1COc1[c]ncnc1 + hydrogen atom ([H]),443.9
C-H,ONc1cccc(O)c1COc1cn[c]nc1 + hydrogen atom ([H]),459.5

ONc1ccccc1CSc1ccccc1:

bond,radicals formed,enthalpy of homolysis (kJ/mol)
N-O,hydroxyl radical ([OH]) + [NH]c1ccccc1CSc1ccccc1,215.0
C-N,[NH]O + [c]1ccccc1CSc1ccccc1,364.2
C-C,ONc1[c]cccc1 + [CH2]Sc1ccccc1,415.8
C-S,[CH2]c1ccccc1NO + [S]c1ccccc1,243.3
C-S,ONc1ccccc1C[S] + phenyl radical ([c]1ccccc1),372.0
O-H,[O]Nc1ccccc1CSc1ccccc1 + hydrogen atom ([H]),306.0
N-H,O[N]c1ccccc1CSc1ccccc1 + hydrogen atom ([H]),319.0
C-H,ONc1[c]cccc1CSc1ccccc1 + hydrogen atom ([H]),477.5
C-H,ONc1c[c]ccc1CSc1ccccc1 + hydrogen atom ([H]),471.1
C-H,ONc1cc[c]cc1CSc1ccccc1 + hydrogen atom ([H]),475.1
C-H,ONc1ccc[c]c1CSc1ccccc1 + hydrogen atom ([H]),472.5
C-H,ONc1ccccc1[CH]Sc1ccccc1 + hydrogen atom ([H]),361.6
C-H,ONc1ccccc1CSc1[c]cccc1 + hydrogen atom ([H]),474.2
C-H,ONc1ccccc1CSc1c[c]ccc1 + hydrogen atom ([H]),471.9
C-H,ONc1ccccc1CSc1cc[c]cc1 + hydrogen atom ([H]),472.2

ONc1ccccc1O:

bond,radicals formed,enthalpy of homolysis (kJ/mol)
N-O,hydroxyl radical ([OH]) + [NH]c1ccccc1O,177.1
C-N,[NH]O + Oc1[c]cccc1,354.4
C-O,ONc1[c]cccc1 + hydroxyl radical ([OH]),467.8
O-H,[O]Nc1ccccc1O + hydrogen atom ([H]),280.9
N-H,O[N]c1ccccc1O + hydrogen atom ([H]),304.4
C-H,ONc1[c]cccc1O + hydrogen atom ([H]),473.2
C-H,ONc1c[c]ccc1O + hydrogen atom ([H]),474.1
C-H,ONc1cc[c]cc1O + hydrogen atom ([H]),474.3
C-H,ONc1ccc[c]c1O + hydrogen atom ([H]),473.9
O-H,[O]c1ccccc1NO + hydrogen atom ([H]),334.4

ONc1cccs1:

bond,radicals formed,enthalpy of homolysis (kJ/mol)
N-O,hydroxyl radical ([OH]) + [NH]c1cccs1,169.0
C-N,[NH]O + [c]1cccs1,357.3
O-H,[O]Nc1cccs1 + hydrogen atom ([H]),297.5
N-H,O[N]c1cccs1 + hydrogen atom ([H]),283.7
C-H,ONc1[c]ccs1 + hydrogen atom ([H]),485.6
C-H,ONc1c[c]cs1 + hydrogen atom ([H]),482.1
C-H,ONc1cc[c]s1 + hydrogen atom ([H]),490.8

ONc1ccnc2n[nH]nc12:

bond,radicals formed,enthalpy of homolysis (kJ/mol)
N-O,hydroxyl radical ([OH]) + [NH]c1ccnc2n[nH]nc12,215.5
C-N,[NH]O + [c]1ccnc2n[nH]nc12,369.3
O-H,[O]Nc1ccnc2n[nH]nc12 + hydrogen atom ([H]),308.8
N-H,O[N]c1ccnc2n[nH]nc12 + hydrogen atom ([H]),325.8
C-H,ONc1[c]cnc2n[nH]nc12 + hydrogen atom ([H]),484.7
C-H,ONc1c[c]nc2n[nH]nc12 + hydrogen atom ([H]),447.8
N-H,ONc1ccnc2c1=N[N]N=2 + hydrogen atom ([H]),407.4

ONc1ccns1:

bond,radicals formed,enthalpy of homolysis (kJ/mol)
N-O,hydroxyl radical ([OH]) + [NH]c1ccns1,194.6
C-N,[NH]O + [c]1ccns1,361.0
O-H,[O]Nc1ccns1 + hydrogen atom ([H]),308.1
N-H,O[N]c1ccns1 + hydrogen atom ([H]),301.9
C-H,ONc1[c]cns1 + hydrogen atom ([H]),490.0
C-H,ONc1c[c]ns1 + hydrogen atom ([H]),460.8

ONc1cn[nH]c1S:

bond,radicals formed,enthalpy of homolysis (kJ/mol)
N-O,hydroxyl radical ([OH]) + [NH]c1cn[nH]c1S,190.4
C-N,[NH]O + Sc1[c]cn[nH]1,374.6
C-S,ONc1[c][nH]nc1 + sulfanyl radical ([SH]),403.7
O-H,[O]Nc1cn[nH]c1S + hydrogen atom ([H]),303.6
N-H,O[N]c1cn[nH]c1S + hydrogen atom ([H]),308.3
C-H,ONc1[c]n[nH]c1S + hydrogen atom ([H]),492.4
N-H,ONC1=C(S)[N]N=C1 + hydrogen atom ([H]),396.6
S-H,ONc1cn[nH]c1[S] + hydrogen atom ([H]),296.5

ONc1cn[nH]n1:

bond,radicals formed,enthalpy of homolysis (kJ/mol)
N-O,hydroxyl radical ([OH]) + [NH]c1cn[nH]n1,208.5
C-N,[NH]O + [c]1cn[nH]n1,377.4
O-H,[O]Nc1cn[nH]n1 + hydrogen atom ([H]),308.7
N-H,O[N]c1cn[nH]n1 + hydrogen atom ([H]),322.0
C-H,ONc1[c]n[nH]n1 + hydrogen atom ([H]),505.0
N-H,ONC1=N[N]N=C1 + hydrogen atom ([H]),401.5